**Calculated reaction energies (isolated molecules, 298.15 K, ±4 kJ/mol)**

| reaction | type | reaction enthalpy (kJ/mol) |
| --- | --- | --- |
| CC(=O)CC(=O)c1cccc(C(N)=O)c1 + chlorine, ClCl -> NC(=O)c1cccc(C(=O)CC(=O)CCl)c1 + hydrogen chloride, Cl | chlorination of a saturated carbon | -99 |
| COC(=O)c1ccc2cccc(O)c2c1 + chlorine, ClCl -> COC(=O)c1ccc2ccc(Cl)c(O)c2c1 + hydrogen chloride, Cl | chlorination of the aromatic ring | -128 |
| CN(C)CC(=O)NCc1ccc(N)cc1 + methane, C -> CNC(=O)CN(C)C + Cc1ccc(N)cc1 | exchange of groups with methane | 22 |